## Tautomers, computed (isolated molecules, 298.15 K, from a machine-learned potential, ±0.03 eV)

tautomer A,tautomer B,ΔH (A to B) (eV),ΔG (A to B) (eV)
CC(=O)Nc1cc([Si](C)(C)C)on1,CC(=O)N=c1cc([Si](C)(C)C)o[nH]1,0.658,0.668
CC(=O)Nc1cc([Si](C)(C)C)on1,CC(O)=Nc1cc([Si](C)(C)C)on1,0.267,0.311
CC(=O)Nc1cc([Si](C)(C)C)on1,C=C(O)N=c1cc([Si](C)(C)C)o[nH]1,1.732,1.773
CC(=O)Nc1cc([Si](C)(C)C)on1,C=C(O)Nc1cc([Si](C)(C)C)on1,1.019,1.050
O=CC=CC=C[N+](=O)[O-],O=CC=CC=C=[N+]([O-])O,1.756,1.710
C=CC1CCN(C(=O)O)C(=O)C1,C=CC1C=C(O)N(C(=O)O)CC1,0.806,0.817
COc1nc(C(N)=O)cc([N+](=O)[O-])n1,COc1nc(C(=N)O)cc([N+](=O)[O-])n1,0.581,0.592
O=C1CC(=O)N(c2ccccc2)C(=O)N1,O=c1cc(O)n(-c2ccccc2)c(=O)[nH]1,0.384,0.416
O=C1CC(=O)N(c2ccccc2)C(=O)N1,O=c1cc(O)nc(O)n1-c1ccccc1,0.640,0.682
O=C1CC(=O)N(c2ccccc2)C(=O)N1,O=c1cc(O)n(-c2ccccc2)c(O)n1,1.187,1.219
O=C1CC(=O)N(c2ccccc2)C(=O)N1,O=c1cc(O)[nH]c(=O)n1-c1ccccc1,0.409,0.436
COCC(CC=O)c1ccc(OC)cc1,COCC(C=CO)c1ccc(OC)cc1,0.279,0.319
N#CCC(=S)CCO,N#CCC(S)=CCO,0.043,0.014
N#CCC(=S)CCO,N#CC=C(S)CCO,-0.181,-0.190
CS(=O)(=O)CC(=O)OCC#N,CS(=O)(=O)C=C(O)OCC#N,0.654,0.683
CC(=O)OOC[Si](C)(C)C,C=C(O)OOC[Si](C)(C)C,1.010,1.030
C=Cc1cnc(N)cn1,CC=C1C=NC(=N)C=N1,0.707,0.691
C=Cc1cnc(N)cn1,C=Cc1c[nH]c(=N)cn1,0.596,0.600
CC(=O)Nc1nccc(C(F)(F)F)n1,C=C(O)Nc1nccc(C(F)(F)F)n1,0.757,0.772
CC(=O)Nc1nccc(C(F)(F)F)n1,C=C(O)N=c1nccc(C(F)(F)F)[nH]1,1.554,1.562
CC(=O)Nc1nccc(C(F)(F)F)n1,CC(=O)N=c1nc(C(F)(F)F)cc[nH]1,0.522,0.515
CC(=O)Nc1nccc(C(F)(F)F)n1,CC(=O)N=c1nccc(C(F)(F)F)[nH]1,0.595,0.592
CC(=O)NCOc1cccc([N+](=O)[O-])c1,CC(O)=NCOc1cccc([N+](=O)[O-])c1,0.537,0.569
CC(=O)NCOc1cccc([N+](=O)[O-])c1,C=C(O)NCOc1cccc([N+](=O)[O-])c1,1.109,1.120